## Computed reaction enthalpies from bond strengths (isolated molecules, 298.15 K, bond dissociation enthalpies in kJ/mol, machine-learned potential, ±1.8 kJ/mol)

CCC1=CC1 + hydrogen ([H][H]) -> C1=CC1 + ethane (CC)
Broken: C-C in CCC1=CC1 423, H-H in hydrogen ([H][H]) 435
Formed: C-H in C1=CC1 456, C-H in ethane (CC) 423
ΔH = 858 - 879 = -21 kJ/mol

CCC1C=C1CN + hydrogen chloride (Cl) -> NCC1=CC1Cl + ethane (CC)
Broken: C-C in CCC1C=C1CN 371, Cl-H in hydrogen chloride (Cl) 431
Formed: C-Cl in NCC1=CC1Cl 369, C-H in ethane (CC) 423
ΔH = 802 - 792 = 10 kJ/mol